## Bonds broken and formed (calculated, gas phase, 298.15 K, bond dissociation enthalpies in kcal/mol, from a machine-learned potential, ±0.6 kcal/mol)

CC(=O)OCOC(=O)CC(=O)O + S -> CS + O=COCOC(=O)CC(=O)O
Broken: C-C in CC(=O)OCOC(=O)CC(=O)O 96.5, S-H in S 90.9
Formed: C-S in CS 74.4, C-H in O=COCOC(=O)CC(=O)O 100.0
ΔH = 187.4 - 174.4 = 13.0 kcal/mol